# Effects of one substituent, computed (gas phase, 298.15 K, ±0.5 kcal/mol)

## Bond dissociation enthalpy

substituent: molecule, product, bond dissociation enthalpy (kcal/mol)
methyl: CCC(=O)Nc1cccc(C(=O)OC)c1, CCC(=O)[N]c1cccc(C(=O)OC)c1 + [H], 97.3
hydroxymethyl: COC(=O)c1cccc(NC(=O)CCO)c1, COC(=O)c1cccc([N]C(=O)CCO)c1 + [H], 97.7
tert-butyl: COC(=O)c1cccc(NC(=O)CC(C)(C)C)c1, COC(=O)c1cccc([N]C(=O)CC(C)(C)C)c1 + [H], 97.9
vinyl: C=CCC(=O)Nc1cccc(C(=O)OC)c1, C=CCC(=O)[N]c1cccc(C(=O)OC)c1 + [H], 98.4
cyclopropyl: COC(=O)c1cccc(NC(=O)CC2CC2)c1, COC(=O)c1cccc([N]C(=O)CC2CC2)c1 + [H], 98.5
mercapto: COC(=O)c1cccc(NC(=O)CS)c1, COC(=O)c1cccc([N]C(=O)CS)c1 + [H], 98.6
methoxycarbonyl: COC(=O)CC(=O)Nc1cccc(C(=O)OC)c1, COC(=O)CC(=O)[N]c1cccc(C(=O)OC)c1 + [H], 99.4
amino: COC(=O)c1cccc(NC(=O)CN)c1, COC(=O)c1cccc([N]C(=O)CN)c1 + [H], 99.6
aminomethyl: COC(=O)c1cccc(NC(=O)CCN)c1, COC(=O)c1cccc([N]C(=O)CCN)c1 + [H], 100.1
ethynyl: C#CCC(=O)Nc1cccc(C(=O)OC)c1, C#CCC(=O)[N]c1cccc(C(=O)OC)c1 + [H], 100.6
methylsulfonyl: COC(=O)c1cccc(NC(=O)CS(C)(=O)=O)c1, COC(=O)c1cccc([N]C(=O)CS(C)(=O)=O)c1 + [H], 101.0
dimethylamino: COC(=O)c1cccc(NC(=O)CN(C)C)c1, COC(=O)c1cccc([N]C(=O)CN(C)C)c1 + [H], 102.5

## Deprotonation enthalpy

substituent: molecule, product, deprotonation enthalpy (kcal/mol)
nitro: C#CC(O)C(=O)C[N+](=O)[O-], C#CC([O-])C(=O)C[N+](=O)[O-], 343.9
4-fluorophenyl: C#CC(O)C(=O)Cc1ccc(F)cc1, C#CC([O-])C(=O)Cc1ccc(F)cc1, 352.0
benzyl: C#CC(O)C(=O)CCc1ccccc1, C#CC([O-])C(=O)CCc1ccccc1, 356.9
propynyl: C#CC(O)C(=O)CC#CC, C#CC([O-])C(=O)CC#CC, 357.1
isopropenyl: C#CC(O)C(=O)CC(=C)C, C#CC([O-])C(=O)CC(=C)C, 358.0
H: C#CC(O)C(C)=O, C#CC([O-])C(C)=O, 360.1

substituent: molecule, product, deprotonation enthalpy (kcal/mol)
methylsulfinyl: COC(CC=O)(OC)S(C)=O, COC([CH-]C=O)(OC)S(C)=O, 348.9
amino: COC(N)(CC=O)OC, COC(N)([CH-]C=O)OC, 353.4
oxiranyl: COC(CC=O)(OC)C1CO1, COC([CH-]C=O)(OC)C1CO1, 356.0
H: COC(CC=O)OC, COC([CH-]C=O)OC, 356.5
isopropenyl: C=C(C)C(CC=O)(OC)OC, C=C(C)C([CH-]C=O)(OC)OC, 356.8
allyl: C=CCC(CC=O)(OC)OC, C=CCC([CH-]C=O)(OC)OC, 357.2